# Tautomers (computed, gas phase, 298.15 K, ±0.014 eV)

tautomer A: tautomer B; ΔH (A to B) (eV); ΔG (A to B) (eV); B at equilibrium (%)
CCC(Br)C(N)=O: CCC(Br)C(=N)O; 0.537; 0.550; <1
CCC(Br)C(N)=O: CCC(Br)=C(N)O; 0.975; 0.959; <1
CC(=O)CCCCS: C=C(O)CCCCS; 0.514; 0.542; <1
CC(=O)CCCCS: CC(O)=CCCCS; 0.344; 0.416; <1
C#CC(N)C(=O)OCO: C#CC(=N)C(O)OCO; 0.723; 0.718; <1
C#CC(N)C(=O)OCO: C#CC(N)=C(O)OCO; 0.856; 0.850; <1
Oc1ccsc1: O=C1C=CSC1; 0.002; -0.010; 59
CC(=O)C(C)Cl: C=C(O)C(C)Cl; 0.462; 0.499; <1
CC(=O)C(C)Cl: CC(O)=C(C)Cl; 0.303; 0.323; <1
CC(=O)C1C=C1: CC(O)=C1C=C1; 0.952; 0.947; <1
CC(=O)C1C=C1: C=C(O)C1=CC1; 0.463; 0.469; <1
CC(=O)C1C=C1: C=C(O)C1C=C1; 0.572; 0.586; <1
CC(=O)C1C=C1: CC(=O)C1=CC1; 0.089; 0.054; 11
S=C(NBr)NCCl: SC(=NBr)NCCl; 0.179; 0.197; <1
S=C(NBr)NCCl: SC(=NCCl)NBr; 0.461; 0.485; <1
Cc1c[nH]c(O)n1: Cc1cnc(O)[nH]1; 0.031; 0.030; 23
Cc1c[nH]c(O)n1: Cc1c[nH]c(=O)[nH]1; -0.373; -0.379; >99